# Conformers, computed (gas phase, atoms numbered as in the SMILES, hydrogens last, machine-learned potential, ±0.4 kJ/mol)

## CC(=O)COCOC(C)=O

{"conformer": "1", "shape": "C1-C2-C4-O5 167°; C2-C4-O5-C6 -62°; C4-O5-C6-O7 -77°; O5-C6-O7-C8 96°; C6-O7-C8-C9 175°", "relative_energy_kj_per_mol": 0.00}
{"conformer": "2", "shape": "C1-C2-C4-O5 -169°; C2-C4-O5-C6 -72°; C4-O5-C6-O7 -118°; O5-C6-O7-C8 77°; C6-O7-C8-C9 -179°", "relative_energy_kj_per_mol": 1.31}
{"conformer": "3", "shape": "C1-C2-C4-O5 39°; C2-C4-O5-C6 85°; C4-O5-C6-O7 -65°; O5-C6-O7-C8 158°; C6-O7-C8-C9 -173°", "relative_energy_kj_per_mol": 4.62}
{"conformer": "4", "shape": "C1-C2-C4-O5 -2°; C2-C4-O5-C6 171°; C4-O5-C6-O7 68°; O5-C6-O7-C8 178°; C6-O7-C8-C9 179°", "relative_energy_kj_per_mol": 6.38}
{"conformer": "5", "shape": "C1-C2-C4-O5 -11°; C2-C4-O5-C6 178°; C4-O5-C6-O7 -71°; O5-C6-O7-C8 -178°; C6-O7-C8-C9 179°", "relative_energy_kj_per_mol": 6.51}

## C/N=C(/CC(C)C)C(C)(C)C

{"conformer": "1", "shape": "N2-C3-C4-C5 -100°; C3-C4-C5-C6 63°; N2-C3-C8-C9 -167°", "relative_energy_kj_per_mol": 0.00}
{"conformer": "2", "shape": "N2-C3-C4-C5 -10°; C3-C4-C5-C6 -71°; N2-C3-C8-C9 81°", "relative_energy_kj_per_mol": 0.29}
{"conformer": "3", "shape": "N2-C3-C4-C5 -2°; C3-C4-C5-C6 -63°; N2-C3-C8-C9 77°", "relative_energy_kj_per_mol": 9.83}
{"conformer": "4", "shape": "N2-C3-C4-C5 75°; C3-C4-C5-C6 -64°; N2-C3-C8-C9 -179°", "relative_energy_kj_per_mol": 14.29}

## C/N=C(\CC(C)C)C(C)(C)C

{"conformer": "1", "shape": "N2-C3-C4-C5 64°; C3-C4-C5-C6 178°; N2-C3-C8-C9 -8°", "relative_energy_kj_per_mol": 0.00}
{"conformer": "2", "shape": "N2-C3-C4-C5 91°; C3-C4-C5-C6 178°; N2-C3-C8-C9 101°", "relative_energy_kj_per_mol": 0.16}

## CP(C)[C@@H](O)c1cc(F)ccc1C[C@@H](N)O

{"conformer": "1", "shape": "C1-P2-C4-O5 64°; P2-C4-O5-H24 130°; P2-C4-C6-C7 105°; C11-C12-C13-C14 80°; C12-C13-C14-N15 -63°; hydrogen bond O5-H···O16 1.80 Å", "relative_energy_kj_per_mol": 0.00}
{"conformer": "2", "shape": "C1-P2-C4-O5 160°; P2-C4-O5-H24 -34°; P2-C4-C6-C7 93°; C11-C12-C13-C14 80°; C12-C13-C14-N15 -64°; hydrogen bond O16-H···O5 1.86 Å", "relative_energy_kj_per_mol": 5.97}
{"conformer": "3", "shape": "C1-P2-C4-O5 50°; P2-C4-O5-H24 -61°; P2-C4-C6-C7 -99°; C11-C12-C13-C14 -96°; C12-C13-C14-N15 67°", "relative_energy_kj_per_mol": 6.66}
{"conformer": "4", "shape": "C1-P2-C4-O5 166°; P2-C4-O5-H24 -36°; P2-C4-C6-C7 94°; C11-C12-C13-C14 71°; C12-C13-C14-N15 61°; hydrogen bond N15-H···O5 2.14 Å", "relative_energy_kj_per_mol": 10.48}
{"conformer": "5", "shape": "C1-P2-C4-O5 70°; P2-C4-O5-H24 -164°; P2-C4-C6-C7 112°; C11-C12-C13-C14 67°; C12-C13-C14-N15 67°", "relative_energy_kj_per_mol": 13.59}

## COc1cc2ccc(C(=O)O)cc2o1

{"conformer": "1", "shape": "C1-O2-C3-C4 0°; C7-C8-C9-O10 1°; C8-C9-O11-H21 180°", "relative_energy_kj_per_mol": 0.00}
{"conformer": "2", "shape": "C1-O2-C3-C4 0°; C7-C8-C9-O10 179°; C8-C9-O11-H21 180°", "relative_energy_kj_per_mol": 0.23}
{"conformer": "3", "shape": "C1-O2-C3-C4 179°; C7-C8-C9-O10 -180°; C8-C9-O11-H21 180°", "relative_energy_kj_per_mol": 5.32}
{"conformer": "4", "shape": "C1-O2-C3-C4 -180°; C7-C8-C9-O10 0°; C8-C9-O11-H21 180°", "relative_energy_kj_per_mol": 5.63}
{"conformer": "5", "shape": "C1-O2-C3-C4 0°; C7-C8-C9-O10 19°; C8-C9-O11-H21 9°", "relative_energy_kj_per_mol": 26.19}

## C#Cc1ccc2cccc(C=O)c2c1

{"conformer": "1", "shape": "C9-C10-C11-O12 180°", "relative_energy_kj_per_mol": 0.00}
{"conformer": "2", "shape": "C9-C10-C11-O12 -1°", "relative_energy_kj_per_mol": 6.94}